Calculated enthalpies of isomers of C18H17N5O (isolated molecules, 298.15 K, machine-learned potential, ±1.4 kJ/mol)

isomer: ΔH relative to the lowest isomer listed (kJ/mol)
- OCc1cccc(NCc2ccnc(/C=N/c3cnccn3)c2)c1: 0.0
- OCc1cccc(NCc2ccnc(/C=N\c3cnccn3)c2)c1: 15.4